Electron affinities of radicals (computed, gas phase, 298.15 K, from a machine-learned potential, ±1.9 kJ/mol)

{"radical": "[NH]Cc1cscc1CN", "anion": "[NH-]Cc1cscc1CN", "electron_affinity_kj_per_mol": 137.5}
{"radical": "NCc1cscc1C[O]", "anion": "NCc1cscc1C[O-]", "electron_affinity_kj_per_mol": 245.1}
{"radical": "[NH]Cc1cscc1F", "anion": "[NH-]Cc1cscc1F", "electron_affinity_kj_per_mol": 107.9}
{"radical": "NCc1cscc1[O]", "anion": "NCc1cscc1[O-]", "electron_affinity_kj_per_mol": 213.5}
{"radical": "[NH]c1ccsc1", "anion": "[NH-]c1ccsc1", "electron_affinity_kj_per_mol": 133.4}